Reaction thermochemistry, calculated (isolated molecules, 298.15 K, ±0.7 kcal/mol)

reaction: type; heat of reaction (kcal/mol); Gibbs energy of reaction (kcal/mol); log10 K
c1ccc(-c2ccncn2)cc1 + chlorine (ClCl) -> Clc1cccc(-c2ccncn2)c1 + hydrogen chloride (Cl): chlorination of the aromatic ring; -29.0; -28.4; 20.8
c1ccc(-c2ccncn2)cc1 + nitric acid (O[N+](=O)[O-]) -> O=[N+]([O-])c1nccc(-c2ccccc2)n1 + water (O): nitration of the aromatic ring with nitric acid; -25.1; -23.6; 17.3
c1ccc(-c2ccncn2)cc1 + nitric acid (O[N+](=O)[O-]) -> O=[N+]([O-])c1ccc(-c2ccncn2)cc1 + water (O): nitration of the aromatic ring with nitric acid; -29.8; -28.5; 20.9
c1ccc(-c2ccncn2)cc1 + chlorine (ClCl) -> Clc1ccc(-c2ccncn2)cc1 + hydrogen chloride (Cl): chlorination of the aromatic ring; -29.2; -28.7; 21.1
C=CCSC=COC(C)=O + hydrogen chloride (Cl) -> CC(=O)OC=CSCC(C)Cl: addition of hydrogen chloride to the C=C bond; -16.8; -5.6; 4.1
C=CCSC=COC(C)=O + water (O) -> C=CCSCC(O)OC(C)=O: addition of water to the C=C bond; -17.4; -5.0; 3.6
C=CCSC=COC(C)=O + 1,3-butadiene (C=CC=C) -> CC(=O)OC=CSCC1CC=CCC1: Diels-Alder reaction with 1,3-butadiene; -39.6; -24.4; 17.9
C=CCSC=COC(C)=O + methane (C) -> propene (C=CC) + CSC=COC(C)=O: exchange of groups with methane; 3.9; 1.3; -1.0
C=CCSC=COC(C)=O + water (O) -> C=CCSC=CO + acetic acid (CC(=O)O): hydrolysis of the C(=O)-O bond; -3.1; -4.2; 3.1
C=CCSC=COC(C)=O + hydrogen bromide (Br) -> CC(=O)OC=CSCC(C)Br: addition of hydrogen bromide to the C=C bond; -18.7; -7.6; 5.6
C=CCSC=COC(C)=O + bromine (BrBr) -> C=CCSC(Br)C(Br)OC(C)=O: addition of bromine to the C=C bond; -24.2; -12.0; 8.8
C=CCSC=COC(C)=O + methane (C) -> C=CCSC=COC=O + ethane (CC): exchange of groups with methane; 10.4; 10.0; -7.4
N#Cc1cc(C=O)oc1C#N + chlorine (ClCl) -> N#Cc1oc(C=O)c(Cl)c1C#N + hydrogen chloride (Cl): chlorination of the aromatic ring; -22.6; -22.2; 16.2
N#Cc1cc(C=O)oc1C#N + water (O) -> N#Cc1cc(C(O)O)oc1C#N: hydration of the carbonyl group; -6.3; 4.9; -3.6
N#Cc1cc(C=O)oc1C#N + methylamine (CN) -> CN=Cc1cc(C#N)c(C#N)o1 + water (O): imine formation with methylamine; -7.4; -6.2; 4.5
N#Cc1cc(C=O)oc1C#N + water (O) -> N#Cc1oc(C=O)cc1C(N)=O: addition of water to the C≡N bond; -22.5; -11.2; 8.2
N#Cc1cc(C=O)oc1C#N + methane (C) -> formaldehyde (C=O) + Cc1cc(C#N)c(C#N)o1: exchange of groups with methane; 5.2; 3.7; -2.7
N#Cc1cc(C=O)oc1C#N + hydroxylamine (NO) -> N#Cc1cc(C=NO)oc1C#N + water (O): oxime formation; -16.0; -14.3; 10.5
N#Cc1cc(C=O)oc1C#N + nitric acid (O[N+](=O)[O-]) -> N#Cc1oc(C=O)c([N+](=O)[O-])c1C#N + water (O): nitration of the aromatic ring with nitric acid; -16.4; -15.2; 11.1
CC(C)CCCCF + methane (C) -> CCC(C)C + CCCF: exchange of groups with methane; 2.7; 0.7; -0.5
CC(C)CCCCF + chlorine (ClCl) -> CC(C)CCCC(F)Cl + hydrogen chloride (Cl): chlorination of a saturated carbon; -31.8; -31.0; 22.8
CC(C)CCCCF + chlorine (ClCl) -> CC(C)CC(Cl)CCF + hydrogen chloride (Cl): chlorination of a saturated carbon; -31.2; -30.2; 22.1
CC(C)CCCCF + methane (C) -> propane (CCC) + CCCCCF: exchange of groups with methane; 4.0; 2.0; -1.5
CC(=O)OCN=CN + chlorine (ClCl) -> NC=NCOC(=O)CCl + hydrogen chloride (Cl): chlorination of a saturated carbon; -23.4; -22.6; 16.5
CC(=O)OCN=CN + chlorine (ClCl) -> CC(=O)OC(Cl)N=CN + hydrogen chloride (Cl): chlorination of a saturated carbon; -30.7; -30.6; 22.5
CC(=O)OCN=CN + methane (C) -> ethane (CC) + NC=NCOC=O: exchange of groups with methane; 10.0; 9.8; -7.2
CC(=O)OCN=CN + water (O) -> acetic acid (CC(=O)O) + NC=NCO: hydrolysis of the C(=O)-O bond; 3.6; 1.8; -1.3
CC(=O)OCN=CN + hydrogen ([H][H]) -> CC(=O)OCNCN: hydrogenation of the C=N bond; -14.3; -5.9; 4.3
C=CC1C=CC(Br)C=C1 + hydrogen bromide (Br) -> BrCCC1C=CC(Br)C=C1: addition of hydrogen bromide to the C=C bond; -17.7; -6.8; 5.0
C=CC1C=CC(Br)C=C1 + 1,3-butadiene (C=CC=C) -> BrC1C=CC(C2CC=CCC2)C=C1: Diels-Alder reaction with 1,3-butadiene; -40.4; -25.2; 18.4
C=CC1C=CC(Br)C=C1 + methane (C) -> ethylene (C=C) + CC1C=CC(Br)C=C1: exchange of groups with methane; 4.5; 3.6; -2.6
C=CC1C=CC(Br)C=C1 + hydrogen bromide (Br) -> C=CC1C=CC(Br)CC1Br: addition of hydrogen bromide to the C=C bond; -15.3; -4.1; 3.0
C=CC1C=CC(Br)C=C1 + chlorine (ClCl) -> C=CC1(Cl)C=CC(Br)C=C1 + hydrogen chloride (Cl): chlorination of a saturated carbon; -29.9; -29.1; 21.3
C=CC1C=CC(Br)C=C1 + water (O) -> C=CC1C=CC(Br)CC1O: addition of water to the C=C bond; -10.4; 1.3; -0.9
C=CC1C=CC(Br)C=C1 + hydrogen ([H][H]) -> CCC1C=CC(Br)C=C1: hydrogenation of the C=C bond; -31.0; -22.2; 16.3
C=CC1C=CC(Br)C=C1 + water (O) -> CC(O)C1C=CC(Br)C=C1: addition of water to the C=C bond; -13.2; -1.8; 1.3
COC(O)(CCC(=O)O)SC + hydrogen peroxide (OO) -> COC(O)(CCC(=O)O)S(C)=O + water (O): oxidation of the sulfur atom with hydrogen peroxide; -50.0; -48.4; 35.5
COC(O)(CCC(=O)O)SC + methane (C) -> CCCC(=O)O + COC(O)SC: exchange of groups with methane; 9.6; 6.0; -4.4
COC(O)(CCC(=O)O)SC + methane (C) -> CCCC(O)(OC)SC + formic acid (O=CO): exchange of groups with methane; 12.4; 9.4; -6.9
COC(O)(CCC(=O)O)SC + methylamine (CN) -> CNC(=O)CCC(O)(OC)SC + water (O): condensation of the acid with methylamine; -7.2; -6.3; 4.6
COC(O)(CCC(=O)O)SC + chlorine (ClCl) -> COC(O)(SC)C(Cl)CC(=O)O + hydrogen chloride (Cl): chlorination of a saturated carbon; -24.2; -23.4; 17.2
COC(O)(CCC(=O)O)SC -> COC(=CCC(=O)O)SC + water (O): loss of water; 17.6; 5.3; -3.9
COC(O)(CCC(=O)O)SC + chlorine (ClCl) -> CSC(O)(CCC(=O)O)OCCl + hydrogen chloride (Cl): chlorination of a saturated carbon; -27.8; -27.5; 20.2
COC(O)(CCC(=O)O)SC -> CCC(O)(OC)SC + carbon dioxide (O=C=O): loss of carbon dioxide; -3.9; -14.8; 10.9
O=C1CC(Cl)CCN1[N+](=O)[O-] + water (O) -> O=C1CC(O)CCN1[N+](=O)[O-] + hydrogen chloride (Cl): exchange of chlorine for hydroxyl; 3.7; 4.1; -3.0
O=C1CC(Cl)CCN1[N+](=O)[O-] -> O=C1CC=CCN1[N+](=O)[O-] + hydrogen chloride (Cl): loss of hydrogen chloride; 15.0; 3.6; -2.6
O=C1CC(Cl)CCN1[N+](=O)[O-] -> O=C1C=CCCN1[N+](=O)[O-] + hydrogen chloride (Cl): loss of hydrogen chloride; 12.4; 1.5; -1.1
O=C1CC(Cl)CCN1[N+](=O)[O-] + chlorine (ClCl) -> O=C1C(Cl)C(Cl)CCN1[N+](=O)[O-] + hydrogen chloride (Cl): chlorination of a saturated carbon; -25.4; -24.7; 18.1
O=C1CC(Cl)CCN1[N+](=O)[O-] + chlorine (ClCl) -> O=C1CC(Cl)(Cl)CCN1[N+](=O)[O-] + hydrogen chloride (Cl): chlorination of a saturated carbon; -27.3; -26.5; 19.4
C[Si](C)(C)C(N)(C#N)CC(N)=O + methane (C) -> acetonitrile (CC#N) + C[Si](C)(C)C(N)CC(N)=O: exchange of groups with methane; 3.8; 2.2; -1.6
C[Si](C)(C)C(N)(C#N)CC(N)=O + methane (C) -> hydrogen cyanide (C#N) + CC(N)(CC(N)=O)[Si](C)(C)C: exchange of groups with methane; 9.7; 9.6; -7.1
C[Si](C)(C)C(N)(C#N)CC(N)=O + chlorine (ClCl) -> C[Si](C)(C)C(N)(C#N)C(Cl)C(N)=O + hydrogen chloride (Cl): chlorination of a saturated carbon; -27.0; -26.7; 19.6
C[Si](C)(C)C(N)(C#N)CC(N)=O + water (O) -> C[Si](C)(C)C(N)(C#N)CC(=O)O + ammonia (N): hydrolysis of the C(=O)-N bond; 1.2; 0.5; -0.4
C[Si](C)(C)C(N)(C#N)CC(N)=O + water (O) -> C[Si](C)(C)C(N)(CC(N)=O)C(N)=O: addition of water to the C≡N bond; -24.0; -12.3; 9.0
C[Si](C)(C)C(N)(C#N)CC(N)=O + chlorine (ClCl) -> C[Si](C)(CCl)C(N)(C#N)CC(N)=O + hydrogen chloride (Cl): chlorination of a saturated carbon; -25.3; -25.4; 18.6
C1=C(c2ccccc2)CCC1 + hydrogen chloride (Cl) -> ClC1CCCC1c1ccccc1: addition of hydrogen chloride to the C=C bond; -10.1; 1.1; -0.8
C1=C(c2ccccc2)CCC1 + chlorine (ClCl) -> ClC1CC=C(c2ccccc2)C1 + hydrogen chloride (Cl): chlorination of a saturated carbon; -30.9; -30.1; 22.1
C1=C(c2ccccc2)CCC1 + chlorine (ClCl) -> ClC1CCC=C1c1ccccc1 + hydrogen chloride (Cl): chlorination of a saturated carbon; -31.4; -30.6; 22.4
C1=C(c2ccccc2)CCC1 + hydrogen bromide (Br) -> BrC1CCCC1c1ccccc1: addition of hydrogen bromide to the C=C bond; -11.4; -0.2; 0.2
C1=C(c2ccccc2)CCC1 + water (O) -> OC1(c2ccccc2)CCCC1: addition of water to the C=C bond; -5.3; 6.6; -4.8
C1=C(c2ccccc2)CCC1 + bromine (BrBr) -> BrC1CCCC1(Br)c1ccccc1: addition of bromine to the C=C bond; -24.9; -13.0; 9.5
C1=C(c2ccccc2)CCC1 + chlorine (ClCl) -> Clc1ccccc1C1=CCCC1 + hydrogen chloride (Cl): chlorination of the aromatic ring; -27.5; -27.0; 19.8
C1=C(c2ccccc2)CCC1 + hydrogen ([H][H]) -> phenylcyclopentane (c1ccc(C2CCCC2)cc1): hydrogenation of the C=C bond; -22.4; -14.1; 10.3
NC(=O)C1CCCC(ON=O)C1 + chlorine (ClCl) -> NC(=O)C1CC(Cl)CC(ON=O)C1 + hydrogen chloride (Cl): chlorination of a saturated carbon; -31.0; -30.3; 22.2
NC(=O)C1CCCC(ON=O)C1 + water (O) -> ammonia (N) + O=NOC1CCCC(C(=O)O)C1: hydrolysis of the C(=O)-N bond; 1.0; 1.6; -1.2
NC(=O)C1CCCC(ON=O)C1 + water (O) -> NC(=O)C1CCCC(O)C1 + O=NO: hydrolysis of the nitrite; 5.0; 5.0; -3.6
NC(=O)C1CCCC(ON=O)C1 + methane (C) -> CC1CCCC(ON=O)C1 + formamide (NC=O): exchange of groups with methane; 7.9; 6.0; -4.4
NC(=O)C1CCCC(ON=O)C1 + chlorine (ClCl) -> NC(=O)C1CCCC(Cl)(ON=O)C1 + hydrogen chloride (Cl): chlorination of a saturated carbon; -28.7; -27.7; 20.3
OCc1ccc(-c2ccccc2)nc1 + chlorine (ClCl) -> OC(Cl)c1ccc(-c2ccccc2)nc1 + hydrogen chloride (Cl): chlorination of a saturated carbon; -32.7; -31.7; 23.2
OCc1ccc(-c2ccccc2)nc1 + chlorine (ClCl) -> OCc1cnc(-c2ccccc2)c(Cl)c1 + hydrogen chloride (Cl): chlorination of the aromatic ring; -25.8; -25.2; 18.4
OCc1ccc(-c2ccccc2)nc1 -> O=Cc1ccc(-c2ccccc2)nc1 + hydrogen ([H][H]): loss of hydrogen from the alcohol; 14.3; 6.0; -4.4
OCc1ccc(-c2ccccc2)nc1 + nitric acid (O[N+](=O)[O-]) -> O=[N+]([O-])c1nc(-c2ccccc2)ccc1CO + water (O): nitration of the aromatic ring with nitric acid; -29.7; -27.4; 20.1
OCc1ccc(-c2ccccc2)nc1 + methane (C) -> methanol (CO) + Cc1ccc(-c2ccccc2)nc1: exchange of groups with methane; 4.5; 2.0; -1.5
OCc1ccc(-c2ccccc2)nc1 + chlorine (ClCl) -> OCc1ccc(-c2ccc(Cl)cc2)nc1 + hydrogen chloride (Cl): chlorination of the aromatic ring; -29.5; -28.8; 21.1
OCc1ccc(-c2ccccc2)nc1 + nitric acid (O[N+](=O)[O-]) -> O=[N+]([O-])c1ccccc1-c1ccc(CO)cn1 + water (O): nitration of the aromatic ring with nitric acid; -25.9; -24.3; 17.8